**Computed heats of reaction (gas phase, 298.15 K, ±1 kcal/mol)**

reaction: type | heat of reaction (kcal/mol) | Gibbs energy of reaction (kcal/mol)
CC(=O)OCNS(=O)(=O)c1ccccc1 + ClCl -> CC(=O)OCNS(=O)(=O)c1cccc(Cl)c1 + Cl: chlorination of the aromatic ring | -28.5 | -27.9
CC(=O)OCNS(=O)(=O)c1ccccc1 + O[N+](=O)[O-] -> CC(=O)OCNS(=O)(=O)c1ccc([N+](=O)[O-])cc1 + O: nitration of the aromatic ring with nitric acid | -28.3 | -26.9
CC(=O)Oc1cccc(S(=O)(=O)NCBr)c1 + ClCl -> CC(=O)Oc1cc(S(=O)(=O)NCBr)ccc1Cl + Cl: chlorination of the aromatic ring | -25.1 | -24.7
CC(=O)Oc1cccc(S(=O)(=O)NCBr)c1 + O[N+](=O)[O-] -> CC(=O)Oc1cc([N+](=O)[O-])cc(S(=O)(=O)NCBr)c1 + O: nitration of the aromatic ring with nitric acid | -27.4 | -25.7
CC(=O)Oc1cccc(S(=O)(=O)NCC(=O)O)c1 + ClCl -> CC(=O)Oc1cc(Cl)cc(S(=O)(=O)NCC(=O)O)c1 + Cl: chlorination of the aromatic ring | -27.7 | -27.5
CC(=O)Oc1cccc(S(=O)(=O)NCC(=O)O)c1 + O -> CC(=O)O + O=C(O)CNS(=O)(=O)c1cccc(O)c1: hydrolysis of the C(=O)-O bond | 0.2 | -2.6